## Heats of reaction (calculated, gas phase, 298.15 K, ±0.9 kcal/mol)

| reaction | type | ΔH (kcal/mol) | Gibbs energy of reaction (kcal/mol) | log10 K |
| --- | --- | --- | --- | --- |
| O=S(=O)(CCl)c1oc(F)cc1S + Cl -> CS(=O)(=O)c1oc(F)cc1S + ClCl | reverse of the chlorination of a saturated carbon | 23.1 | 22.3 | -16.3 |
| CC(=O)c1cc(Cl)cc(CCC(C)(C)C)c1 + Cl -> CC(=O)c1cccc(CCC(C)(C)C)c1 + ClCl | reverse of the chlorination of the aromatic ring | 29.3 | 28.8 | -21.1 |
| CN(CCO)C(=O)Cc1ccc(Cl)c([N+](=O)[O-])c1 + O -> CN(CCO)C(=O)Cc1ccc(Cl)cc1 + O[N+](=O)[O-] | reverse of the nitration of the aromatic ring with nitric acid | 23.5 | 21.5 | -15.8 |